Calculated isomers (gas phase, 298.15 K)

C11H11ClN4O4S (±0.3 kcal/mol)

isomer,enthalpy above the lowest of these (kcal/mol)
CC(=O)Nc1cnoc1C(=O)N[C@@]1(C#N)CO[C@@H](Cl)SC1,0.0
CC(=O)Nc1cnoc1C(=O)N[C@@]1(C#N)CO[C@H](Cl)SC1,1.6

C10H10N2O5 (±0.7 kcal/mol)

isomer,enthalpy above the lowest of these (kcal/mol)
NC(=O)[C@@H](Cc1ccc([N+](=O)[O-])cc1)C(=O)O,0.0
CC(=O)OCNC(=O)c1cccc([N+](=O)[O-])c1,10.4
COC(=O)c1cc(NC(C)=O)cc([N+](=O)[O-])c1,13.0
COC(=O)c1ccc([N+](=O)[O-])c(NC(C)=O)c1,13.2
CC(=O)CN(C(=O)O)c1ccc([N+](=O)[O-])cc1,15.1
COC(=O)CNC(=O)c1cccc([N+](=O)[O-])c1,16.1
COC(=O)c1cccc(NC(=O)C[N+](=O)[O-])c1,16.1
O=C(O)[C@@H](N[C@@H]1CO1)c1ccc([N+](=O)[O-])cc1,49.4

C14H17N3O3 (±0.3 kcal/mol)

isomer,enthalpy above the lowest of these (kcal/mol)
CC(=O)Nc1[nH]ccc1C#C[C@@]12CCOC[C@@H]1NCO2,0.0
CC(=O)Nc1[nH]ccc1C#C[C@@]12CCOC[C@H]1NCO2,4.4

C9H8BBrFN5O4S (±0.3 kcal/mol)

isomer,enthalpy above the lowest of these (kcal/mol)
NCC(=O)/C(=N/O)c1c(F)nc(Br)c2nc(S)n(B(O)O)c12,0.0
NCC(=O)/C(=N\O)c1c(F)nc(Br)c2nc(S)n(B(O)O)c12,6.9